Proton affinities, calculated (isolated molecules, 298.15 K, ±0.5 kcal/mol)

C1CC2NCSC2C1

| ion formed | atom | proton affinity (kcal/mol) |
| --- | --- | --- |
| C1CC2[NH2+]CSC2C1 | N | 224.0 |
| C1CC2NC[SH+]C2C1 | S | 209.7 |

CC(C)COC(=O)NCN

| ion formed | atom | proton affinity (kcal/mol) |
| --- | --- | --- |
| CC(C)COC(=O)NC[NH3+] | N | 221.7 |
| CC(C)COC(=[OH+])NCN | O | 219.4 |

CC(=O)OCC=NCN(C)C

| ion formed | atom | proton affinity (kcal/mol) |
| --- | --- | --- |
| CC(=O)OCC=NC[NH+](C)C | N | 234.5 |
| CC(=O)OCC=[NH+]CN(C)C | N | 226.3 |

CC(C)CS(=O)(=O)NCCN

| ion formed | atom | proton affinity (kcal/mol) |
| --- | --- | --- |
| CC(C)CS(=O)(=O)NCC[NH3+] | N | 226.7 |

N#Cc1ccnc(CO)n1

| ion formed | atom | proton affinity (kcal/mol) |
| --- | --- | --- |
| N#Cc1cc[nH+]c(CO)n1 | N | 210.1 |
| N#Cc1ccnc(CO)[nH+]1 | N | 208.3 |
| [NH+]#Cc1ccnc(CO)n1 | N | 181.5 |

c1nc2c(CCC34CCCCC3OCCC4)nncc2[nH]1

| ion formed | atom | proton affinity (kcal/mol) |
| --- | --- | --- |
| c1nc2c(CCC34CCCCC3OCCC4)[nH+]ncc2[nH]1 | N | 236.1 |
| c1nc2c(CCC34CCCCC3OCCC4)n[nH+]cc2[nH]1 | N | 232.7 |
| c1[nH]c2cnnc(CCC34CCCCC3OCCC4)c2[nH+]1 | N | 225.6 |

CC(C)CC(C=O)C(=O)O

| ion formed | atom | proton affinity (kcal/mol) |
| --- | --- | --- |
| CC(C)CC(C=O)C(O)=[OH+] | O | 201.3 |
| CC(C)CC(C=[OH+])C(=O)O | O | 200.4 |

CN(C=O)Cc1ccc(Cl)cc1

| ion formed | atom | proton affinity (kcal/mol) |
| --- | --- | --- |
| CN(C=[OH+])Cc1ccc(Cl)cc1 | O | 212.2 |

COC(=O)C1CCCCC1S(=O)(=O)c1ccccc1C

| ion formed | atom | proton affinity (kcal/mol) |
| --- | --- | --- |
| COC(=[OH+])C1CCCCC1S(=O)(=O)c1ccccc1C | O | 218.1 |
| COC(=O)C1CCCCC1S(=O)(=[OH+])c1ccccc1C | O | 213.5 |

CSC1CCCC(O)N1

| ion formed | atom | proton affinity (kcal/mol) |
| --- | --- | --- |
| CSC1CCCC(O)[NH2+]1 | N | 222.2 |

CC(=O)OC(=O)CCCl

| ion formed | atom | proton affinity (kcal/mol) |
| --- | --- | --- |
| CC(=O)OC(=[OH+])CCCl | O | 198.1 |
| CC(=[OH+])OC(=O)CCCl | O | 198.0 |